Tautomers, computed (gas phase, 298.15 K, machine-learned potential, ±2 kJ/mol):

| tautomer A | tautomer B | ΔH (A to B) (kJ/mol) | ΔG (A to B) (kJ/mol) | B at equilibrium (%) |
| --- | --- | --- | --- | --- |
| CN(CC(N)=O)C(=O)CC(=O)O | CN(CC(=N)O)C(=O)C=C(O)O | 84 | 87 | <1 |
| CN(CC(N)=O)C(=O)CC(=O)O | CN(C=C(N)O)C(=O)C=C(O)O | 120 | 125 | <1 |
| CN(CC(N)=O)C(=O)CC(=O)O | CN(CC(N)=O)C(=O)C=C(O)O | 30 | 32 | <1 |
| CN(CC(N)=O)C(=O)CC(=O)O | CN(CC(N)=O)C(O)=CC(=O)O | 26 | 28 | <1 |